**Calculated tautomers (gas phase, 298.15 K, machine-learned potential, ±2 kJ/mol)**

tautomer A,tautomer B,ΔH (A to B) (kJ/mol),ΔG (A to B) (kJ/mol)
C=C(O)NN1CC(O)CC1=O,CC(=O)NN1CC(O)CC1=O,-98.7,-103.3
C=C(O)NN1CC(O)C=C1O,CC(=O)NN1CC(O)CC1=O,-183.1,-187.1
CC(=O)NN1CC(O)C=C1O,CC(=O)NN1CC(O)CC1=O,-88.8,-91.4
CC(O)=NN1CC(O)CC1=O,CC(=O)NN1CC(O)CC1=O,-14.3,-19.4
CC(=O)NN1CC(S)C=C1O,CC(=O)NN1CC(S)CC1=O,-97.1,-98.6
C=C(O)NN1CC(S)CC1=O,CC(=O)NN1CC(S)CC1=O,-98.1,-102.8
CC(O)=NN1CC(S)CC1=O,CC(=O)NN1CC(S)CC1=O,-13.7,-18.4
C=C(O)NN1CC(S)C=C1O,CC(=O)NN1CC(S)CC1=O,-187.2,-190.2
C=C(O)NN1CC(=[N+]([O-])O)CC1=O,CC(=O)NN1CC([N+](=O)[O-])CC1=O,-144.2,-144.5
CC(=O)NN1CC([N+](=O)[O-])C=C1O,CC(=O)NN1CC([N+](=O)[O-])CC1=O,-79.3,-83.6
CC(O)=NN1CC([N+](=O)[O-])CC1=O,CC(=O)NN1CC([N+](=O)[O-])CC1=O,-17.9,-22.8
CC(O)=NN1CC(=[N+]([O-])O)C=C1O,CC(=O)NN1CC([N+](=O)[O-])CC1=O,-143.9,-145.5
C=C(O)NN1CC(c2ccccc2)C=C1O,CC(=O)NN1CC(c2ccccc2)CC1=O,-187.4,-191.4
CC(O)=NN1CC(c2ccccc2)C=C1O,CC(=O)NN1CC(c2ccccc2)CC1=O,-120.8,-123.7
C=C(O)NN1CC(c2ccccc2)CC1=O,CC(=O)NN1CC(c2ccccc2)CC1=O,-95.8,-100.6
CC(O)=NN1CC(c2ccccc2)CC1=O,CC(=O)NN1CC(c2ccccc2)CC1=O,-15.0,-19.4